**Computed heats of reaction (isolated molecules, 298.15 K, ±2 to 5 kJ/mol)**

reaction: type | ΔH (kJ/mol)
O=[N+]([O-])c1c(S)ncnc1C1CC1 + O = Sc1cc(C2CC2)ncn1 + O[N+](=O)[O-]: reverse of the nitration of the aromatic ring with nitric acid | 94
Sc1cc(C2CC2Cl)ncn1 + Cl = Sc1cc(C2CC2)ncn1 + ClCl: reverse of the chlorination of a saturated carbon | 116
Sc1ncnc(C2CC2)c1Cl + Cl = Sc1cc(C2CC2)ncn1 + ClCl: reverse of the chlorination of the aromatic ring | 116
Sc1cc(C2(Cl)CC2)ncn1 + Cl = Sc1cc(C2CC2)ncn1 + ClCl: reverse of the chlorination of a saturated carbon | 116
O=[N+]([O-])c1nc(S)cc(C2CC2)n1 + O = Sc1cc(C2CC2)ncn1 + O[N+](=O)[O-]: reverse of the nitration of the aromatic ring with nitric acid | 107
CCCc1cc(S)ncn1 = Sc1cc(C2CC2)ncn1 + [H][H]: reverse of the opening of the three-membered ring with hydrogen | 142
Sc1cc(C2CC2)nc(Cl)n1 + Cl = Sc1cc(C2CC2)ncn1 + ClCl: reverse of the chlorination of the aromatic ring | 127
CC(C)c1cc(S)ncn1 = Sc1cc(C2CC2)ncn1 + [H][H]: reverse of the opening of the three-membered ring with hydrogen | 147
CS(=O)(=O)CC(N)(Cl)CC(F)(F)F + Cl = CS(=O)(=O)CC(N)CC(F)(F)F + ClCl: reverse of the chlorination of a saturated carbon | 125
NC(CC(F)(F)F)CS(=O)(=O)CCl + Cl = CS(=O)(=O)CC(N)CC(F)(F)F + ClCl: reverse of the chlorination of a saturated carbon | 94
CCC(F)(F)F + CS(=O)(=O)CCN = CS(=O)(=O)CC(N)CC(F)(F)F + C: reverse of the exchange of groups with methane | -13
CC(F)(F)F + CC(N)CS(C)(=O)=O = CS(=O)(=O)CC(N)CC(F)(F)F + C: reverse of the exchange of groups with methane | 2
O=[N+]([O-])c1nccc(CO)n1 = O=Cc1ccnc([N+](=O)[O-])n1 + [H][H]: reverse of the hydrogenation of the C=O bond | 86
O=Cc1nc([N+](=O)[O-])ncc1Cl + Cl = O=Cc1ccnc([N+](=O)[O-])n1 + ClCl: reverse of the chlorination of the aromatic ring | 96
O=Cc1cc([N+](=O)[O-])nc([N+](=O)[O-])n1 + O = O=Cc1ccnc([N+](=O)[O-])n1 + O[N+](=O)[O-]: reverse of the nitration of the aromatic ring with nitric acid | 92
CN=Cc1ccnc([N+](=O)[O-])n1 + O = O=Cc1ccnc([N+](=O)[O-])n1 + CN: reverse of the imine formation with methylamine | 38
O=C(O)c1ccnc([N+](=O)[O-])n1 + O = O=Cc1ccnc([N+](=O)[O-])n1 + OO: reverse of the oxidation of the C(=O)-H group with hydrogen peroxide | 365
O=[N+]([O-])c1nccc(C=NO)n1 + O = O=Cc1ccnc([N+](=O)[O-])n1 + NO: reverse of the oxime formation | 67
Nc1nccc(C=O)n1 + 2 O = O=Cc1ccnc([N+](=O)[O-])n1 + 3 [H][H]: reverse of the reduction of the nitro group with hydrogen | 537
C[Si](C)(C)c1nsnc1NC1CCC2NCCCC(Cl)C2S1 + Cl = C[Si](C)(C)c1nsnc1NC1CCC2NCCCCC2S1 + ClCl: reverse of the chlorination of a saturated carbon | 118
C[Si](C)(C)c1nsnc1NC1CCC2NCCCCC2S1=O + O = C[Si](C)(C)c1nsnc1NC1CCC2NCCCCC2S1 + OO: reverse of the oxidation of the sulfur atom with hydrogen peroxide | 214
C[Si](C)(C)c1nsnc1NC1CCC2NCC(Cl)CCC2S1 + Cl = C[Si](C)(C)c1nsnc1NC1CCC2NCCCCC2S1 + ClCl: reverse of the chlorination of a saturated carbon | 138
NC(CC(F)F)=C1CCC1 + O = NC(O)(CC(F)F)C1CCC1: reverse of the loss of water | -53
CCC(C)C(N)(O)CC(F)F = NC(O)(CC(F)F)C1CCC1 + [H][H]: reverse of the opening of the four-membered ring with hydrogen | 141
CCC(F)F + NC(O)C1CCC1 = NC(O)(CC(F)F)C1CCC1 + C: reverse of the exchange of groups with methane | -25
NC(=CC(F)F)C1CCC1 + O = NC(O)(CC(F)F)C1CCC1: reverse of the loss of water | -48
CC(F)F + CC(N)(O)C1CCC1 = NC(O)(CC(F)F)C1CCC1 + C: reverse of the exchange of groups with methane | -4
NC(O)(CC(F)F)C1CCC1Cl + Cl = NC(O)(CC(F)F)C1CCC1 + ClCl: reverse of the chlorination of a saturated carbon | 135
CCCCC(N)(O)CC(F)F = NC(O)(CC(F)F)C1CCC1 + [H][H]: reverse of the opening of the four-membered ring with hydrogen | 137
NC(O)(CC(F)F)C1CC(Cl)C1 + Cl = NC(O)(CC(F)F)C1CCC1 + ClCl: reverse of the chlorination of a saturated carbon | 135
CCC#CCSC + CO = CSCC#CCCO + C: reverse of the exchange of groups with methane | -30
CSCC#CCC=O + [H][H] = CSCC#CCCO: reverse of the loss of hydrogen from the alcohol | -83
C=CC#CCSC + O = CSCC#CCCO: reverse of the loss of water | -35
CSC(Cl)C#CCCO + Cl = CSCC#CCCO + ClCl: reverse of the chlorination of a saturated carbon | 109
CS(=O)CC#CCCO + O = CSCC#CCCO + OO: reverse of the oxidation of the sulfur atom with hydrogen peroxide | 230
CC#CCCO + CSC = CSCC#CCCO + C: reverse of the exchange of groups with methane | -9
CSCC=CCCO = CSCC#CCCO + [H][H]: reverse of the hydrogenation of the C#C bond to C=C | 164
CSCC#CC(Cl)CO + Cl = CSCC#CCCO + ClCl: reverse of the chlorination of a saturated carbon | 115
C=C(CN)OC(F)(F)F + O = NCC(CO)OC(F)(F)F: reverse of the loss of water | -41
CC(CO)OC(F)(F)F + CN = NCC(CO)OC(F)(F)F + C: reverse of the exchange of groups with methane | -21
NCC(C=O)OC(F)(F)F + [H][H] = NCC(CO)OC(F)(F)F: reverse of the loss of hydrogen from the alcohol | -88
NCC(Cl)(CO)OC(F)(F)F + Cl = NCC(CO)OC(F)(F)F + ClCl: reverse of the chlorination of a saturated carbon | 116
CCN + OCCOC(F)(F)F = NCC(CO)OC(F)(F)F + C: reverse of the exchange of groups with methane | -28
NC(Cl)C(CO)OC(F)(F)F + Cl = NCC(CO)OC(F)(F)F + ClCl: reverse of the chlorination of a saturated carbon | 135
Cc1cccc(C2CC2)c1 + O=CNCF = O=C(NCF)c1cccc(C2CC2)c1 + C: reverse of the exchange of groups with methane | -38
CCCc1cccc(C(=O)NCF)c1 = O=C(NCF)c1cccc(C2CC2)c1 + [H][H]: reverse of the opening of the three-membered ring with hydrogen | 149
O=C(NCF)c1cc(C2CC2)cc([N+](=O)[O-])c1 + O = O=C(NCF)c1cccc(C2CC2)c1 + O[N+](=O)[O-]: reverse of the nitration of the aromatic ring with nitric acid | 125
O=C(NCF)c1cccc(C2CC2)c1Cl + Cl = O=C(NCF)c1cccc(C2CC2)c1 + ClCl: reverse of the chlorination of the aromatic ring | 107
O=C(NCF)c1cc(C2CC2)ccc1[N+](=O)[O-] + O = O=C(NCF)c1cccc(C2CC2)c1 + O[N+](=O)[O-]: reverse of the nitration of the aromatic ring with nitric acid | 101
CC(C)c1cccc(C(=O)NCF)c1 = O=C(NCF)c1cccc(C2CC2)c1 + [H][H]: reverse of the opening of the three-membered ring with hydrogen | 152
O=C(NCF)c1cc(Cl)cc(C2CC2)c1 + Cl = O=C(NCF)c1cccc(C2CC2)c1 + ClCl: reverse of the chlorination of the aromatic ring | 121
O=C(NC(F)Cl)c1cccc(C2CC2)c1 + Cl = O=C(NCF)c1cccc(C2CC2)c1 + ClCl: reverse of the chlorination of a saturated carbon | 123
CC(=O)Oc1cc(C(=O)CN(C)C)ccc1[N+](=O)[O-] + O = CC(=O)Oc1cccc(C(=O)CN(C)C)c1 + O[N+](=O)[O-]: reverse of the nitration of the aromatic ring with nitric acid | 109
CC(=O)Oc1cccc(C(=O)CN(C)CCl)c1 + Cl = CC(=O)Oc1cccc(C(=O)CN(C)C)c1 + ClCl: reverse of the chlorination of a saturated carbon | 142
CC(=O)Oc1cccc(C(C)=O)c1 + CN(C)C = CC(=O)Oc1cccc(C(=O)CN(C)C)c1 + C: reverse of the exchange of groups with methane | -8
CC(=O)O + CN(C)CC(=O)c1cccc(O)c1 = CC(=O)Oc1cccc(C(=O)CN(C)C)c1 + O: reverse of the hydrolysis of the C(=O)-O bond | 10
COC(O)(CN(C)C)c1cccc(OC(C)=O)c1 = CC(=O)Oc1cccc(C(=O)CN(C)C)c1 + CO: reverse of the addition of methanol to the carbonyl group | 50
CN=C(CN(C)C)c1cccc(OC(C)=O)c1 + O = CC(=O)Oc1cccc(C(=O)CN(C)C)c1 + CN: reverse of the imine formation with methylamine | 0
CC(=O)Oc1cc(Cl)cc(C(=O)CN(C)C)c1 + Cl = CC(=O)Oc1cccc(C(=O)CN(C)C)c1 + ClCl: reverse of the chlorination of the aromatic ring | 121
CC(=O)Oc1cc(C(=O)CN(C)C)ccc1Cl + Cl = CC(=O)Oc1cccc(C(=O)CN(C)C)c1 + ClCl: reverse of the chlorination of the aromatic ring | 119
CC(=O)Oc1cnc(Cl)o1 + Cl = CC(=O)Oc1cnco1 + ClCl: reverse of the chlorination of the aromatic ring | 106
CC(=O)Oc1ocnc1Cl + Cl = CC(=O)Oc1cnco1 + ClCl: reverse of the chlorination of the aromatic ring | 106
CC(=O)Oc1cnc([N+](=O)[O-])o1 + O = CC(=O)Oc1cnco1 + O[N+](=O)[O-]: reverse of the nitration of the aromatic ring with nitric acid | 81
CC + O=COc1cnco1 = CC(=O)Oc1cnco1 + C: reverse of the exchange of groups with methane | -45
O=C(CCl)Oc1cnco1 + Cl = CC(=O)Oc1cnco1 + ClCl: reverse of the chlorination of a saturated carbon | 91
CC(=O)Oc1ocnc1[N+](=O)[O-] + O = CC(=O)Oc1cnco1 + O[N+](=O)[O-]: reverse of the nitration of the aromatic ring with nitric acid | 101
CC(=O)O + Oc1cnco1 = CC(=O)Oc1cnco1 + O: reverse of the hydrolysis of the C(=O)-O bond | 9
CC1=CCCS1(=O)=O + CCl = O=S1(=O)CCC=C1CCl + C: reverse of the exchange of groups with methane | -5
O=S1(=O)C(CCl)=CCC1Cl + Cl = O=S1(=O)CCC=C1CCl + ClCl: reverse of the chlorination of a saturated carbon | 101
O=S1(=O)CCCC1(O)CCl = O=S1(=O)CCC=C1CCl + O: reverse of the addition of water to the C=C bond | 52
O=S1(=O)CCC=C1CO + Cl = O=S1(=O)CCC=C1CCl + O: reverse of the exchange of chlorine for hydroxyl | -18
O=S1(=O)CCC(O)C1CCl = O=S1(=O)CCC=C1CCl + O: reverse of the addition of water to the C=C bond | 47
O=S1(=O)CCCC1(Br)CCl = O=S1(=O)CCC=C1CCl + Br: reverse of the addition of hydrogen bromide to the C=C bond | 54
O=S1(=O)CCCC1CCl = O=S1(=O)CCC=C1CCl + [H][H]: reverse of the hydrogenation of the C=C bond | 121
O=S1(=O)CCC(Br)C1(Br)CCl = O=S1(=O)CCC=C1CCl + BrBr: reverse of the addition of bromine to the C=C bond | 88